Computed reaction energies (gas phase, 298.15 K, ±2 kJ/mol)

reaction	ΔH (kJ/mol)	Gibbs energy of reaction (kJ/mol)
CCC=CON=O + hydrogen, [H][H] -> CCCCON=O	-117.5	-80.6
CCC=CON=O + water, O -> CCCC(O)ON=O	-65.9	-18.4
CCC=CON=O + hydrogen bromide, Br -> CCC(Br)CON=O	-64.6	-19.2
CCC=CON=O + bromine, BrBr -> CCC(Br)C(Br)ON=O	-117.1	-68.0
CCC=CON=O + 1,3-butadiene, C=CC=C -> CCC1CC=CCC1ON=O	-170.4	-107.0
CCC=CON=O + hydrogen chloride, Cl -> CCC(Cl)CON=O	-60.9	-15.0
CCC=CON=O + hydrogen chloride, Cl -> CCCC(Cl)ON=O	-64.1	-19.1
CCC=CON=O + methane, C -> C=CON=O + propane, CCC	18.5	13.7